Relaxed molecules: calculated positions (Å); atoms in the order of the SMILES, hydrogens last

atom x y z
C1 3.668 -0.861 -1.088
C2 2.495 -0.589 -0.994
C3 1.113 -0.277 -0.914
C4 0.465 -0.051 0.245
C5 -0.951 0.248 0.254
N6 -1.576 0.475 1.348
C7 -2.963 0.683 1.235
O8 -3.704 0.009 0.565
H9 4.699 -1.099 -1.161
H10 0.566 -0.225 -1.848
H11 0.977 -0.092 1.196
H12 -1.469 0.275 -0.708
H13 -3.321 1.502 1.871

Bonds of each atom but hydrogen, with their lengths:
C1: C2 1.208, H9 1.061
C2: C1 1.208, C3 1.419
C3: C2 1.419, C4 1.347, H10 1.084
C4: C3 1.347, C5 1.447, H11 1.081
C5: C4 1.447, N6 1.280, H12 1.093
N6: C5 1.280, C7 1.407
C7: N6 1.407, O8 1.205, H13 1.097
O8: C7 1.205

Double bonds: C3=C4, C5=N6, C7=O8
Triple bond: C1#C2

SMILES: C#C/C=C/C=N/C=O

atom x y z
C1 1.202 -0.926 -2.140
C2 0.434 -1.049 -0.830
C3 0.763 0.063 0.169
C4 0.550 1.463 -0.413
C5 -0.898 1.675 -0.842
C6 -1.852 1.207 0.216
C7 -1.476 0.452 1.251
C8 -0.063 -0.033 1.462
C9 -0.123 -1.425 2.069
Cl10 1.505 -2.061 2.449
H11 0.899 -0.048 -2.708
H12 2.274 -0.850 -1.955
H13 1.033 -1.798 -2.770
H14 -0.641 -1.066 -1.031
H15 0.682 -2.009 -0.375
H16 1.817 -0.041 0.439
H17 0.802 2.197 0.356
H18 1.224 1.638 -1.250
H19 -1.104 1.145 -1.777
H20 -1.077 2.731 -1.053
H21 -2.890 1.505 0.129
H22 -2.213 0.168 1.993
H23 0.415 0.612 2.208
H24 -0.592 -2.141 1.400
H25 -0.670 -1.409 3.008

Bonds of each atom but hydrogen, with their lengths:
C1: C2 1.524, H11 1.089, H12 1.090, H13 1.089
C2: C1 1.524, C3 1.531, H14 1.094, H15 1.091
C3: C2 1.531, C4 1.531, C8 1.537, H16 1.093
C4: C3 1.531, C5 1.525, H17 1.093, H18 1.089
C5: C4 1.525, C6 1.500, H19 1.094, H20 1.092
C6: C5 1.500, C7 1.335, H21 1.083
C7: C6 1.335, C8 1.509, H22 1.084
C8: C3 1.537, C7 1.509, C9 1.520, H23 1.096
C9: C8 1.520, Cl10 1.789, H24 1.086, H25 1.087
Cl10: C9 1.789

Double bond: C6=C7

SMILES: CC[C@H]1CCC=C[C@H]1CCl

atom x y z
F1 1.989 5.041 4.769
C2 1.524 4.036 4.008
C3 0.650 3.123 4.565
C4 0.179 2.090 3.765
C5 0.570 1.962 2.428
C6 0.035 0.851 1.643
C7 0.294 0.577 0.349
C8 -0.283 -0.547 -0.346
C9 -0.021 -0.827 -1.636
C10 -0.557 -1.940 -2.416
C11 -0.172 -2.075 -3.754
C12 -0.647 -3.112 -4.546
C13 -1.524 -4.033 -3.994
Cl14 -2.128 -5.330 -4.967
C15 -1.927 -3.928 -2.667
C16 -1.444 -2.889 -1.889
C17 1.459 2.911 1.907
C18 1.938 3.949 2.689
H19 0.350 3.226 5.597
H20 -0.507 1.366 4.185
H21 -0.641 0.190 2.174
H22 0.963 1.211 -0.222
H23 -0.956 -1.177 0.226
H24 0.658 -0.170 -2.171
H25 0.513 -1.354 -4.181
H26 -0.343 -3.207 -5.578
H27 -2.612 -4.655 -2.255
H28 -1.765 -2.819 -0.859
H29 1.782 2.843 0.879
H30 2.624 4.684 2.295

Bonds of each atom but hydrogen, with their lengths:
F1: C2 1.344
C2: F1 1.344, C3 1.381, C18 1.385
C3: C2 1.381, C4 1.389, H19 1.080
C4: C3 1.389, C5 1.399, H20 1.082
C5: C4 1.399, C6 1.462, C17 1.401
C6: C5 1.462, C7 1.348, H21 1.084
C7: C6 1.348, C8 1.442, H22 1.084
C8: C7 1.442, C9 1.346, H23 1.085
C9: C8 1.346, C10 1.461, H24 1.086
C10: C9 1.461, C11 1.399, C16 1.402
C11: C10 1.399, C12 1.389, H25 1.082
C12: C11 1.389, C13 1.386, H26 1.080
C13: C12 1.386, Cl14 1.730, C15 1.391
Cl14: C13 1.730
C15: C13 1.391, C16 1.385, H27 1.081
C16: C10 1.402, C15 1.385, H28 1.081
C17: C5 1.401, C18 1.385, H29 1.080
C18: C2 1.385, C17 1.385, H30 1.080

Double bonds: C6=C7, C8=C9
Aromatic bonds: C2:C3, C2:C18, C3:C4, C4:C5, C5:C17, C10:C11, C10:C16, C11:C12, C12:C13, C13:C15, C15:C16, C17:C18

SMILES: Fc1ccc(/C=C/C=C/c2ccc(Cl)cc2)cc1

atom x y z
C1 0.697 1.455 1.087
O2 -0.113 0.296 1.211
C3 -0.517 -0.260 0.018
C4 -1.514 -1.349 0.309
O5 0.599 -0.932 -0.634
N6 1.258 -0.208 -1.645
O7 2.201 -0.799 -2.087
O8 0.825 0.875 -1.957
H9 0.207 2.210 0.471
H10 0.841 1.836 2.092
H11 1.669 1.212 0.655
H12 -0.889 0.493 -0.675
H13 -2.376 -0.914 0.807
H14 -1.829 -1.828 -0.614
H15 -1.061 -2.089 0.964

Bonds of each atom but hydrogen, with their lengths:
C1: O2 1.419, H9 1.091, H10 1.084, H11 1.091
O2: C1 1.419, C3 1.377
C3: O2 1.377, C4 1.505, O5 1.457, H12 1.089
C4: C3 1.505, H13 1.086, H14 1.087, H15 1.087
O5: C3 1.457, N6 1.407
N6: O5 1.407, O7 1.197, O8 1.207
O7: N6 1.197
O8: N6 1.207

Double bond: N6=O7

SMILES: CO[C@H](C)O[N+](=O)[O-]

atom x y z
C1 -1.466 0.435 3.339
C2 -1.774 0.772 2.088
C3 -0.798 1.359 1.116
C4 -1.225 2.740 0.645
C5 -0.249 3.368 -0.339
O6 -0.316 2.797 -1.629
O7 -0.695 0.529 -0.046
C8 0.028 -0.681 0.173
C9 1.496 -0.473 -0.010
C10 2.277 -1.255 -0.769
C11 1.810 -2.392 -1.493
C12 1.440 -3.357 -2.120
C13 0.980 -4.518 -2.873
H14 -0.460 0.564 3.721
H15 -2.204 0.031 4.015
H16 -2.781 0.630 1.712
H17 0.185 1.435 1.596
H18 -1.317 3.378 1.526
H19 -2.211 2.672 0.179
H20 -0.481 4.425 -0.461
H21 0.769 3.301 0.066
H22 -0.327 1.842 -1.499
H23 -0.341 -1.403 -0.552
H24 -0.193 -1.060 1.175
H25 1.948 0.368 0.501
H26 3.334 -1.032 -0.848
H27 -0.105 -4.509 -2.969
H28 1.409 -4.525 -3.873
H29 1.271 -5.440 -2.372

Bonds of each atom but hydrogen, with their lengths:
C1: C2 1.332, H14 1.084, H15 1.079
C2: C1 1.332, C3 1.497, H16 1.084
C3: C2 1.497, C4 1.520, O7 1.432, H17 1.097
C4: C3 1.520, C5 1.522, H18 1.092, H19 1.093
C5: C4 1.522, O6 1.412, H20 1.089, H21 1.098
O6: C5 1.412, H22 0.964
O7: C3 1.432, C8 1.426
C8: O7 1.426, C9 1.494, H23 1.088, H24 1.094
C9: C8 1.494, C10 1.341, H25 1.083
C10: C9 1.341, C11 1.427, H26 1.083
C11: C10 1.427, C12 1.209
C12: C11 1.209, C13 1.458
C13: C12 1.458, H27 1.089, H28 1.088, H29 1.089

Double bonds: C1=C2, C9=C10
Triple bond: C11#C12

SMILES: C=C[C@H](CCO)OC/C=C\C#CC

atom x y z
C1 -1.405 -1.796 2.066
O2 -0.518 -1.062 1.239
C3 -1.153 -0.332 0.276
C4 -0.532 0.075 -0.833
C5 -1.221 0.954 -1.830
C6 0.908 -0.277 -1.101
C7 1.773 0.906 -0.705
C8 2.184 0.975 0.742
O9 2.079 1.760 -1.509
H10 -0.800 -2.283 2.823
H11 -1.943 -2.550 1.487
H12 -2.125 -1.132 2.549
H13 -2.187 -0.075 0.484
H14 -0.669 1.884 -1.970
H15 -2.234 1.198 -1.513
H16 -1.272 0.465 -2.803
H17 1.188 -1.156 -0.522
H18 1.055 -0.463 -2.164
H19 2.620 1.945 0.962
H20 1.330 0.774 1.386
H21 2.919 0.191 0.934

Bonds of each atom but hydrogen, with their lengths:
C1: O2 1.418, H10 1.085, H11 1.092, H12 1.092
O2: C1 1.418, C3 1.365
C3: O2 1.365, C4 1.335, H13 1.086
C4: C3 1.335, C5 1.497, C6 1.506
C5: C4 1.497, H14 1.091, H15 1.089, H16 1.090
C6: C4 1.506, C7 1.518, H17 1.089, H18 1.089
C7: C6 1.518, C8 1.506, O9 1.212
C8: C7 1.506, H19 1.086, H20 1.088, H21 1.092
O9: C7 1.212

Double bonds: C3=C4, C7=O9

SMILES: CO/C=C(/C)CC(C)=O